Conformers, calculated (gas phase, atoms numbered as in the SMILES, hydrogens last, ±0.4 kJ/mol)

O=S(=O)(N[C@H]1O[C@H]2NCC[C@@H]12)[C@@H]1C[C@H]2CCNC[C@@H]2S1:

conformer: shape, ΔE (kJ/mol)
- 1: O1-S2-N4-C5 17°; S2-N4-C5-O6 102°; O1-S2-C12-C13 -57°; C13 on C14 equatorial; S20 on C19 equatorial, 0.0
- 2: O1-S2-N4-C5 148°; S2-N4-C5-O6 106°; O1-S2-C12-C13 171°; C13 on C14 equatorial; S20 on C19 equatorial, 23.0
- 3: O1-S2-N4-C5 -178°; S2-N4-C5-O6 88°; O1-S2-C12-C13 42°; C13 on C14 equatorial; S20 on C19 equatorial, 25.5
- 4: O1-S2-N4-C5 51°; S2-N4-C5-O6 85°; O1-S2-C12-C13 178°, 27.2
- 5: O1-S2-N4-C5 8°; S2-N4-C5-O6 176°; O1-S2-C12-C13 57°, 31.0

O=S(=O)(N[C@H]1OC[C@H]2CC[C@]2(Cl)O1)c1cnc(C(F)F)cn1:

- 1: O1-S2-N4-C5 40°; S2-N4-C5-O6 70°; O1-S2-C14-C15 13°; N16-C17-C18-F19 -125°, 0.0
- 2: O1-S2-N4-C5 -40°; S2-N4-C5-O6 171°; O1-S2-C14-C15 -12°; N16-C17-C18-F19 -143°, 1.3
- 3: O1-S2-N4-C5 41°; S2-N4-C5-O6 68°; O1-S2-C14-C15 14°; N16-C17-C18-F19 139°; N4 on C5 axial; C9 on C8 equatorial; C10 on C11 equatorial; Cl12 on C11 axial, 2.3
- 4: O1-S2-N4-C5 50°; S2-N4-C5-O6 95°; O1-S2-C14-C15 138°; N16-C17-C18-F19 140°, 4.9
- 5: O1-S2-N4-C5 -178°; S2-N4-C5-O6 140°; O1-S2-C14-C15 -3°; N16-C17-C18-F19 -126°, 6.7

O=S(=O)(N[C@H]1OC[C@H]2CCC[C@H]21)[C@H]1CC[C@H]1CCO:

- 1: O1-S2-N4-C5 174°; S2-N4-C5-O6 77°; O1-S2-C13-C14 -60°; C15-C16-C17-C18 -169°; C16-C17-C18-O19 65°, 0.0
- 2: O1-S2-N4-C5 178°; S2-N4-C5-O6 76°; O1-S2-C13-C14 -53°; C15-C16-C17-C18 -76°; C16-C17-C18-O19 -178°, 4.3
- 3: O1-S2-N4-C5 52°; S2-N4-C5-O6 82°; O1-S2-C13-C14 75°; C15-C16-C17-C18 -66°; C16-C17-C18-O19 -64°, 8.2
- 4: O1-S2-N4-C5 50°; S2-N4-C5-O6 84°; O1-S2-C13-C14 -33°; C15-C16-C17-C18 -85°; C16-C17-C18-O19 63°, 17.2
- 5: O1-S2-N4-C5 47°; S2-N4-C5-O6 88°; O1-S2-C13-C14 -37°; C15-C16-C17-C18 -70°; C16-C17-C18-O19 176°, 17.5